**Calculated conformers (gas phase, atoms numbered as in the SMILES, hydrogens last, ±0.1 kcal/mol)**

**COc1cc(O)on1**

| conformer | shape | relative energy (kcal/mol) |
| --- | --- | --- |
| 1 | C1-O2-C3-C4 179°; C4-C5-O6-H13 179° | 0.00 |
| 2 | C1-O2-C3-C4 180°; C4-C5-O6-H13 0° | 1.56 |
| 3 | C1-O2-C3-C4 -1°; C4-C5-O6-H13 179° | 3.80 |
| 4 | C1-O2-C3-C4 0°; C4-C5-O6-H13 -1° | 5.78 |

**COc1cc(OC(C)=O)no1**

| conformer | shape | relative energy (kcal/mol) |
| --- | --- | --- |
| 1 | C1-O2-C3-C4 0°; C4-C5-O6-C7 1°; C5-O6-C7-C8 180° | 0.00 |
| 2 | C1-O2-C3-C4 180°; C4-C5-O6-C7 0°; C5-O6-C7-C8 180° | 0.53 |
| 3 | C1-O2-C3-C4 1°; C4-C5-O6-C7 138°; C5-O6-C7-C8 -14° | 3.64 |
| 4 | C1-O2-C3-C4 178°; C4-C5-O6-C7 127°; C5-O6-C7-C8 -12° | 3.88 |

**COc1cc(OC(F)(F)F)on1**

| conformer | shape | relative energy (kcal/mol) |
| --- | --- | --- |
| 1 | C1-O2-C3-C4 180°; C4-C5-O6-C7 1°; C5-O6-C7-F8 60° | 0.00 |
| 2 | C1-O2-C3-C4 180°; C4-C5-O6-C7 -179°; C5-O6-C7-F8 179° | 1.39 |
| 3 | C1-O2-C3-C4 -2°; C4-C5-O6-C7 -1°; C5-O6-C7-F8 -61° | 4.05 |
| 4 | C1-O2-C3-C4 0°; C4-C5-O6-C7 -180°; C5-O6-C7-F8 -61° | 5.39 |